Relaxed molecules: calculated positions (Å); atoms in the order of the SMILES, hydrogens last

**CC(=O)C[C@H](O)C(=O)CC(F)(F)F**

atom x y z
C1 -1.133 -1.548 2.707
C2 -1.205 -0.878 1.369
O3 -1.388 -1.505 0.342
C4 -1.031 0.625 1.338
C5 -0.644 1.116 -0.047
O6 -1.648 0.900 -1.012
C7 0.699 0.510 -0.460
O8 1.510 0.169 0.368
C9 0.939 0.409 -1.951
C10 2.368 0.119 -2.323
F11 2.774 -1.077 -1.898
F12 2.500 0.127 -3.659
F13 3.209 1.036 -1.840
H14 -0.090 -1.548 3.027
H15 -1.493 -2.569 2.639
H16 -1.701 -0.988 3.449
H17 -1.979 1.081 1.633
H18 -0.282 0.916 2.074
H19 -0.483 2.196 -0.014
H20 -1.865 -0.038 -0.951
H21 0.630 1.331 -2.438
H22 0.311 -0.384 -2.356

**CS(=O)(=O)C(=O)CC(=O)c1ccc(C#N)cc1**

atom x y z
C1 -1.944 1.511 -3.248
S2 -1.225 2.241 -1.819
O3 -2.049 1.965 -0.674
O4 -0.822 3.584 -2.108
C5 0.294 1.254 -1.566
O6 0.529 0.315 -2.273
C7 1.139 1.744 -0.417
C8 1.927 0.605 0.210
O9 3.131 0.568 0.106
C10 1.172 -0.455 0.942
C11 -0.202 -0.372 1.164
C12 -0.860 -1.387 1.846
C13 -0.139 -2.487 2.306
C14 -0.817 -3.540 3.008
N15 -1.366 -4.388 3.574
C16 1.240 -2.576 2.087
C17 1.888 -1.561 1.408
H18 -2.149 0.464 -3.047
H19 -2.866 2.064 -3.414
H20 -1.265 1.630 -4.086
H21 0.505 2.251 0.311
H22 1.847 2.469 -0.816
H23 -0.781 0.474 0.817
H24 -1.924 -1.329 2.022
H25 1.785 -3.435 2.449
H26 2.952 -1.605 1.224

**CP(C)/C=C/OCc1cccs1**

atom x y z
C1 -3.318 1.347 -0.249
P2 -2.604 -0.342 -0.398
C3 -1.897 -0.180 -2.088
C4 -1.097 -0.121 0.570
C5 -0.786 -1.025 1.506
O6 0.293 -1.050 2.325
C7 1.209 0.027 2.210
C8 2.025 -0.049 0.954
C9 2.437 -1.167 0.287
C10 3.198 -0.863 -0.876
C11 3.350 0.480 -1.065
S12 2.562 1.378 0.163
H13 -4.148 1.451 -0.948
H14 -3.702 1.493 0.760
H15 -2.578 2.120 -0.464
H16 -1.311 -1.068 -2.320
H17 -1.259 0.700 -2.178
H18 -2.708 -0.106 -2.812
H19 -0.442 0.717 0.353
H20 -1.423 -1.878 1.701
H21 0.674 0.979 2.263
H22 1.845 -0.058 3.089
H23 2.184 -2.165 0.609
H24 3.612 -1.605 -1.541
H25 3.883 0.989 -1.850

**N#CCS(=O)(=O)O**

atom x y z
N1 -0.634 -0.923 -2.399
C2 -0.501 -0.939 -1.252
C3 -0.291 -0.918 0.187
S4 0.079 0.733 0.764
O5 -0.971 1.598 0.363
O6 0.494 0.603 2.109
O7 1.367 1.076 -0.081
H8 -1.188 -1.227 0.721
H9 0.543 -1.557 0.468
H10 1.101 1.554 -0.879

**C=C[C@H](F)C[C@H](C=C)[S@@](C)=O**

atom x y z
C1 -3.695 1.617 0.034
C2 -2.698 1.333 -0.803
C3 -1.287 1.168 -0.353
F4 -0.474 2.015 -1.123
C5 -0.783 -0.249 -0.569
C6 0.672 -0.447 -0.131
C7 1.312 -1.601 -0.831
C8 2.456 -1.521 -1.508
S9 0.679 -0.798 1.669
C10 2.407 -0.415 1.952
O11 -0.099 0.270 2.347
H12 -4.714 1.696 -0.312
H13 -3.508 1.770 1.088
H14 -2.884 1.182 -1.860
H15 -1.166 1.463 0.686
H16 -1.442 -0.940 -0.038
H17 -0.860 -0.477 -1.634
H18 1.240 0.471 -0.292
H19 0.780 -2.546 -0.780
H20 2.999 -0.588 -1.581
H21 2.869 -2.380 -2.017
H22 2.565 0.635 1.715
H23 3.031 -1.061 1.336
H24 2.601 -0.596 3.006

**CC/C(O)=C\CC(=O)O**

atom x y z
C1 2.039 -0.817 -1.301
C2 0.551 -0.611 -1.576
C3 -0.302 -1.138 -0.468
O4 -0.245 -2.508 -0.444
C5 -1.022 -0.442 0.416
C6 -1.119 1.046 0.480
C7 -0.830 1.583 1.858
O8 -0.723 0.939 2.866
O9 -0.727 2.930 1.842
H10 2.255 -1.872 -1.142
H11 2.636 -0.467 -2.141
H12 2.345 -0.270 -0.410
H13 0.270 -1.142 -2.488
H14 0.340 0.443 -1.743
H15 -0.749 -2.824 0.310
H16 -1.572 -0.986 1.176
H17 -2.126 1.394 0.230
H18 -0.450 1.543 -0.219
H19 -0.572 3.199 2.756